Calculated forces (eV/Å, ±0.009) and positions (Å), distorted molecules. Atoms in the order of the SMILES, hydrogens last

CO[C@H]1C(=O)NC(=O)[C@@H]1N:

Energy above the relaxed shape: 2.212 eV

atom Fx Fy Fz x y z
C1 -2.909 -1.875 3.196 -1.696 -1.250 1.641
O2 5.580 5.228 -3.949 -1.290 -1.480 0.412
C3 -0.514 -1.700 -1.234 -0.212 -0.026 0.289
C4 -0.420 -0.756 0.227 1.149 -0.196 0.974
O5 0.062 0.165 -0.065 1.393 -0.716 2.031
N6 -0.164 0.011 -0.109 2.082 0.400 0.138
C7 0.111 0.027 0.022 1.568 0.794 -1.084
O8 -0.042 -0.027 0.013 2.152 1.421 -1.928
C9 -0.374 -0.319 0.057 0.146 0.266 -1.161
N10 0.042 0.000 0.045 -0.715 1.226 -1.814
H11 0.039 0.191 -0.217 -2.313 -0.367 1.821
H12 0.309 0.060 -0.093 -0.977 -1.366 2.450
H13 -1.143 -0.298 1.990 -2.331 -2.128 1.583
H14 -0.609 -0.695 0.104 -0.689 0.864 0.718
H15 -0.005 -0.013 0.046 3.048 0.528 0.395
H16 0.048 0.014 -0.055 0.214 -0.705 -1.671
H17 -0.007 -0.004 0.007 -1.553 0.776 -2.155
H18 -0.003 -0.008 0.016 -0.228 1.622 -2.609

Nc1ccc([C@H](Cl)CCCl)cc1:

Energy above the relaxed shape: 2.861 eV

atom Fx Fy Fz x y z
N1 0.058 -0.144 -0.199 -1.821 3.102 -1.358
C2 -1.098 1.156 -0.723 -0.949 2.090 -0.959
C3 -0.059 -0.096 -0.219 -0.749 0.967 -1.769
C4 -0.072 -1.077 -1.299 0.068 -0.069 -1.349
C5 0.199 -5.220 -4.980 0.710 -0.019 -0.110
C6 0.083 0.324 0.340 1.535 -1.163 0.394
Cl7 -0.108 0.072 0.014 2.875 -1.551 -0.752
C8 -0.055 0.041 -0.045 0.728 -2.436 0.615
C9 -0.011 0.001 0.060 -0.411 -2.242 1.594
Cl10 -0.007 -0.022 -0.017 0.189 -1.812 3.226
C11 6.825 0.820 13.353 0.363 1.081 0.403
C12 -4.431 4.645 -3.267 -0.308 2.144 0.277
H13 -0.058 0.031 0.003 -1.935 3.184 -2.354
H14 0.001 0.017 0.009 -1.646 3.996 -0.931
H15 0.020 0.003 0.033 -1.240 0.911 -2.733
H16 -0.095 -0.033 -0.213 0.225 -0.919 -1.999
H17 -0.030 0.085 0.027 2.030 -0.875 1.318
H18 0.017 0.038 -0.009 1.389 -3.229 0.963
H19 -0.002 -0.010 -0.011 0.300 -2.753 -0.338
H20 -0.008 0.001 -0.004 -1.071 -1.436 1.287
H21 0.012 0.019 -0.013 -0.983 -3.157 1.710
H22 -1.544 -0.224 -3.054 0.998 1.158 1.657
H23 0.361 -0.428 0.213 -0.452 3.005 0.919

CC#Cc1cc(-c2ccncc2)on1:

Energy above the relaxed shape: 1.832 eV

atom Fx Fy Fz x y z
C1 0.278 2.787 2.458 -5.421 0.845 -1.183
C2 1.524 -0.694 0.256 -3.962 0.638 -1.092
C3 -3.874 0.614 -0.484 -2.747 0.436 -1.019
C4 -1.839 0.151 7.995 -1.366 0.231 -1.027
C5 -2.207 0.548 -0.992 -0.539 0.098 0.235
C6 1.831 -0.495 0.505 0.671 -0.047 -0.291
C7 -2.675 0.388 -3.862 1.953 -0.279 0.436
C8 1.153 -0.288 3.040 1.996 -0.341 1.779
C9 -0.582 -0.424 3.894 3.271 -0.535 2.328
N10 0.003 0.500 -0.624 4.410 -0.723 1.681
C11 -0.215 -0.967 -3.490 4.298 -0.630 0.371
C12 4.577 -0.005 1.948 3.032 -0.468 -0.379
O13 -2.736 -0.045 1.184 0.726 -0.049 -1.659
N14 5.443 -0.468 -6.600 -0.747 0.072 -2.041
H15 0.162 -0.791 0.357 -5.624 1.838 -1.655
H16 1.308 0.252 -1.021 -5.975 0.851 -0.177
H17 -0.729 -2.030 -1.794 -5.968 0.137 -1.677
H18 0.562 0.051 -1.081 -0.924 0.109 1.274
H19 0.607 0.181 -0.915 1.138 -0.302 2.481
H20 -0.557 0.211 -2.483 3.403 -0.609 3.502
H21 -1.348 0.520 1.188 5.231 -0.844 -0.265
H22 -0.687 0.004 0.521 3.134 -0.421 -1.465